Bond dissociation enthalpies of O=Cc1nnc(Br)s1 (calculated, gas phase, 298.15 K, machine-learned potential, ±0.5 kcal/mol):

{"bond": "C-C", "radicals_formed": "formyl radical, [CH]=O + Brc1nn[c]s1", "bond_dissociation_enthalpy_kcal_per_mol": 97.7}
{"bond": "C-Br", "radicals_formed": "O=Cc1nn[c]s1 + bromine atom, [Br]", "bond_dissociation_enthalpy_kcal_per_mol": 79.8}
{"bond": "C-H", "radicals_formed": "O=[C]c1nnc(Br)s1 + hydrogen atom, [H]", "bond_dissociation_enthalpy_kcal_per_mol": 93.3}